**Geometry of C#C[C@H]1C=CCC[C@H]1OC(C)=O, C10H12O2 (computed, gas phase, Å, at the energy minimum)**

Rotational constants (GHz): 1.495, 0.690, 0.595

24
C#C[C@H]1C=CCC[C@H]1OC(C)=O
H 1.515 -0.198 0.528
H -3.266 0.420 -2.201
C 0.524 -2.283 -0.527
C 0.227 0.710 -0.916
C -0.209 -3.588 -0.593
H -0.156 -0.071 2.423
C -1.144 0.584 -1.420
C -2.272 0.496 -1.835
H -0.143 2.511 2.504
C 0.440 -0.099 0.370
H 0.729 2.775 -1.544
H -1.274 0.727 1.319
C 0.462 1.917 1.817
H -1.205 -3.418 -0.997
H 0.965 3.731 0.645
O 1.555 -2.027 -1.095
H 1.421 1.758 2.319
O -0.130 -1.410 0.263
C 0.689 2.688 0.551
H 0.339 -4.279 -1.223
H -0.323 -3.997 0.408
H 0.901 0.313 -1.677
C -0.218 0.578 1.550
C 0.574 2.161 -0.667